Conformers (computed, gas phase, atoms numbered as in the SMILES, hydrogens last, ±0.004 eV):

O=C(c1nnn[nH]1)[C@@H]1CC[C@H]2NCCC[C@H]21:

conformer: shape | ΔE (eV)
- 1: O1-C2-C3-N4 -178°; O1-C2-C8-C9 31°; C10 on C11 equatorial; C8 on C16 axial | 0.000
- 2: O1-C2-C3-N4 -177°; O1-C2-C8-C9 -129°; C10 on C11 equatorial; C8 on C16 axial | 0.005
- 3: O1-C2-C3-N4 178°; O1-C2-C8-C9 107°; C10 on C11 equatorial; C8 on C16 axial | 0.011
- 4: O1-C2-C3-N4 179°; O1-C2-C8-C9 107°; C10 on C11 equatorial; C8 on C16 axial | 0.098
- 5: O1-C2-C3-N4 179°; O1-C2-C8-C9 107°; C10 on C11 axial; C8 on C16 equatorial | 0.142

O=C(c1nnn[nH]1)[C@@H]1CCCC[C@@H]1[N+](=O)[O-]:

- 1: O1-C2-C3-N4 -168°; O1-C2-C8-C9 -7°; C12-C13-N14-O15 18°; C2 on C8 equatorial; N14 on C13 axial | 0.000
- 2: O1-C2-C3-N4 -173°; O1-C2-C8-C9 81°; C12-C13-N14-O15 57°; C2 on C8 axial; N14 on C13 equatorial | 0.066
- 3: O1-C2-C3-N4 165°; O1-C2-C8-C9 163°; C12-C13-N14-O15 50°; C2 on C8 equatorial; N14 on C13 axial | 0.126